Electron affinities of radicals (calculated, gas phase, 298.15 K, ±0.5 kcal/mol):

radical,anion,electron affinity (kcal/mol)
COS(=O)(=O)OCC[NH],COS(=O)(=O)OCC[NH-],36.8
COS(=O)(=O)O[CH]C#N,COS(=O)(=O)O[CH-]C#N,54.4
COS(=O)(=O)OCC[O],COS(=O)(=O)OCC[O-],64.7
[C]#CCOS(=O)(=O)OC,[C-]#CCOS(=O)(=O)OC,89.3
[O]S(=O)(=O)OCO,O=S(=O)([O-])OCO,118.1